Calculated positions (Å), a relaxed molecule. Atoms in the order of the SMILES, hydrogens last

C=CC/C=C\C=N\CC(C)=O

atom x y z
C1 2.042 4.190 1.141
C2 1.389 3.045 0.949
C3 1.186 2.402 -0.394
C4 1.882 1.073 -0.460
C5 1.317 -0.138 -0.572
C6 -0.110 -0.401 -0.670
N7 -0.543 -1.596 -0.788
C8 -1.977 -1.759 -0.875
C9 -2.516 -2.743 0.154
C10 -1.605 -3.850 0.603
O11 -3.652 -2.627 0.554
H12 2.461 4.742 0.310
H13 2.168 4.606 2.130
H14 0.986 2.509 1.801
H15 1.596 3.058 -1.164
H16 0.121 2.295 -0.593
H17 2.962 1.119 -0.382
H18 1.945 -1.020 -0.597
H19 -0.802 0.445 -0.637
H20 -2.539 -0.826 -0.777
H21 -2.209 -2.196 -1.852
H22 -2.162 -4.552 1.215
H23 -0.777 -3.426 1.169
H24 -1.164 -4.347 -0.260

Bonds of each atom but hydrogen, with their lengths:
C1: C2 1.332, H12 1.082, H13 1.080
C2: C1 1.332, C3 1.503, H14 1.084
C3: C2 1.503, C4 1.502, H15 1.091, H16 1.089
C4: C3 1.502, C5 1.341, H17 1.084
C5: C4 1.341, C6 1.454, H18 1.083
C6: C5 1.454, N7 1.276, H19 1.093
N7: C6 1.276, C8 1.446
C8: N7 1.446, C9 1.522, H20 1.094, H21 1.095
C9: C8 1.522, C10 1.502, O11 1.210
C10: C9 1.502, H22 1.085, H23 1.089, H24 1.089
O11: C9 1.210